## Tautomeric equilibria (calculated, gas phase, 298.15 K, ±1.5 to 3 kJ/mol)

tautomer A: tautomer B, ΔH (A to B) (kJ/mol), ΔG (A to B) (kJ/mol), B at equilibrium (%)
- C=CC(CC(=O)O)OC=Cc1ccc(OC)cc1: C=CC(C=C(O)O)OC=Cc1ccc(OC)cc1, 101, 101, <1
- COCC1CC(=O)OC1=O: COCc1cc(O)oc1O, 146, 142, <1
- COCC1CC(=O)OC1=O: COCC1=C(O)OC(=O)C1, 82, 81, <1
- COCC1CC(=O)OC1=O: COCC1C=C(O)OC1=O, 93, 92, <1
- N#Cc1cc(C2CC2)cc(S)n1: N#Cc1cc(C2CC2)cc(=S)[nH]1, 16, 17, <1
- CC(=O)CC1=NOCC1: CC(O)=CC1=NOCC1, -1, 5, 13
- CC(=O)CC1=NOCC1: C=C(O)C=C1CCON1, 98, 104, <1
- CC(=O)CC1=NOCC1: CC(=O)C=C1CCON1, 30, 32, <1
- CC(=O)CC1=NOCC1: CC(O)=CC1=CCON1, 79, 84, <1
- O=[N+]([O-])C1CCN(Cc2ccccc2)CC1: [O-][N+](O)=C1CCN(Cc2ccccc2)CC1, 50, 49, <1
- COC(=O)NC(=S)NC#N: COC(=O)N=C(S)NC#N, 46, 46, <1
- COC(=O)NC(=S)NC#N: COC(O)=NC(S)=NC#N, 54, 56, <1
- COC(=O)NC(=S)NC#N: COC(O)=NC(=S)NC#N, 45, 46, <1
- COC(=O)NC(=S)NC#N: COC(=O)NC(S)=NC#N, 13, 13, <1
- CC(C)C1CC(CN)CCC1=O: CC(C)C1CC(CN)CC=C1O, 42, 42, <1
- CC(C)C1CC(CN)CCC1=O: CC(C)C1=C(O)CCC(CN)C1, 38, 37, <1
- CCC=CC(=O)CCl: CC=CC=C(O)CCl, 25, 25, <1
- CCC=CC(=O)CCl: CC=CCC(=O)CCl, 5, 5, 13
- CCC=CC(=O)CCl: CC=CCC(O)=CCl, 31, 32, <1
- CCC=CC(=O)CCl: CCC=CC(O)=CCl, 21, 23, <1